Dissociation curves, calculated (gas phase, molecules kept rigid in the shapes that they have in contact, zero with the same shapes far apart, from a machine-learned potential, ±0.1 kcal/mol)

**[SiH3][C@@H](Br)CBr and acetylene (C#C), Br···C**

distance (Å): interaction energy (kcal/mol)
3.38: -2.1
3.58: -3.4
3.78: -3.7
3.98: -3.5
4.18: -3.1
4.48: -2.4
4.78: -1.8
5.28: -1.1
5.78: -0.7
6.78: -0.2
7.78: -0.1
9.78: 0.0

**N#CCC1CC1 and acetic acid (CC(=O)O), N···H**

1.57: -3.2
1.77: -7.7
1.97: -8.6
2.17: -8.1
2.37: -7.1
2.67: -5.5
2.97: -4.1
3.47: -2.6
3.97: -1.7
4.97: -0.8
5.97: -0.4
7.97: -0.2